## Computed conformers (isolated molecules, atoms numbered as in the SMILES, hydrogens last, from a machine-learned potential, ±0.004 eV)

### N#CCBO

conformer: shape | ΔE (eV)
1: C2-C3-B4-O5 0°; C3-B4-O5-H9 180° | 0.000
2: C2-C3-B4-O5 144°; C3-B4-O5-H9 -3° | 0.077
3: C2-C3-B4-O5 -158°; C3-B4-O5-H9 2° | 0.079

9
N#CCBO conformer 1, 0.000 eV
N 1.8919 -1.7711 -0.7134
C 0.9498 -1.3137 -0.2241
C -0.2367 -0.7284 0.3860
B -0.4738 0.7989 0.0679
O 0.4059 1.4444 -0.7167
H -0.1834 -0.8593 1.4694
H -1.1166 -1.2935 0.0691
H -1.4245 1.3570 0.5256
H 0.1874 2.3656 -0.8639

9
N#CCBO conformer 2, 0.077 eV
N -2.3242 1.3738 -0.7849
C -1.2478 0.9754 -0.6452
C 0.0951 0.4440 -0.4510
B 0.2106 -0.4831 0.8342
O 1.0050 -1.5697 0.8539
H 0.7717 1.2908 -0.2977
H 0.4149 -0.0548 -1.3671
H -0.3690 -0.2183 1.8359
H 1.4436 -1.7580 0.0220

9
N#CCBO conformer 3, 0.079 eV
N -1.1975 1.3760 2.1829
C -0.4929 0.8994 1.4000
C 0.3720 0.2872 0.4005
B -0.4131 -0.3448 -0.8282
O 0.1540 -1.2949 -1.5965
H 1.0291 1.0660 0.0003
H 1.0182 -0.4435 0.8903
H -1.4992 0.0216 -1.1355
H 1.0294 -1.5670 -1.3138

### CN(C)c1ccc(C=O)s1

1: C1-N2-C4-C5 17°; C6-C7-C8-O9 -179° | 0.000
2: C1-N2-C4-C5 18°; C6-C7-C8-O9 1° | 0.086

19
CN(C)c1ccc(C=O)s1 conformer 1, 0.000 eV
C 0.4482 -0.7905 -2.3797
N 0.9266 -0.7035 -1.0149
C 2.3251 -0.3608 -0.8516
C 0.0383 -0.2160 -0.0931
C -1.3357 -0.0957 -0.2242
C -1.9359 0.3895 0.9533
C -1.0395 0.6527 1.9598
C -1.3218 1.1756 3.2758
O -0.4824 1.4049 4.1258
S 0.5805 0.3070 1.4676
H -0.4471 -1.4066 -2.4209
H 1.2140 -1.2636 -2.9882
H 0.2161 0.1944 -2.7997
H 2.6570 -0.6252 0.1507
H 2.5144 0.7061 -1.0120
H 2.9111 -0.9366 -1.5628
H -1.8780 -0.3477 -1.1199
H -2.9978 0.5531 1.0680
H -2.3932 1.3628 3.4663

19
CN(C)c1ccc(C=O)s1 conformer 2, 0.086 eV
C 1.3686 0.8548 -1.9761
N 0.9714 -0.2890 -1.1791
C 2.0343 -1.2058 -0.8199
C -0.0047 -0.0557 -0.2416
C -0.8840 1.0133 -0.1768
C -1.7972 0.8948 0.8870
C -1.6167 -0.2374 1.6424
C -2.3607 -0.6635 2.8138
O -3.2931 -0.0440 3.2867
S -0.2927 -1.1783 1.0404
H 1.8192 1.6473 -1.3681
H 0.5056 1.2627 -2.4970
H 2.0888 0.5252 -2.7201
H 2.6657 -0.8178 -0.0124
H 1.6102 -2.1570 -0.5023
H 2.6502 -1.3888 -1.6963
H -0.8684 1.8392 -0.8684
H -2.5711 1.6112 1.1165
H -2.0253 -1.6112 3.2713

### CCC(=O)CCC(=O)[Si](C)(C)C

1: C1-C2-C3-O4 4°; C2-C3-C5-C6 -176°; C3-C5-C6-C7 -63°; C5-C6-C7-O8 -51°; C6-C7-Si9-C10 -126° | 0.000
2: C1-C2-C3-O4 6°; C2-C3-C5-C6 -160°; C3-C5-C6-C7 64°; C5-C6-C7-O8 16°; C6-C7-Si9-C10 81° | 0.011
3: C1-C2-C3-O4 -6°; C2-C3-C5-C6 165°; C3-C5-C6-C7 -64°; C5-C6-C7-O8 -21°; C6-C7-Si9-C10 -77° | 0.013
4: C1-C2-C3-O4 4°; C2-C3-C5-C6 -146°; C3-C5-C6-C7 66°; C5-C6-C7-O8 0°; C6-C7-Si9-C10 169° | 0.014
5: C1-C2-C3-O4 86°; C2-C3-C5-C6 170°; C3-C5-C6-C7 -61°; C5-C6-C7-O8 -47°; C6-C7-Si9-C10 -2° | 0.039